**Proton affinities (calculated, gas phase, 298.15 K, machine-learned potential, ±0.5 kcal/mol)**

**CNc1nnc(F)o1**

ion formed: atom | proton affinity (kcal/mol)
CNc1[nH+]nc(F)o1: N | 213.5
CNc1n[nH+]c(F)o1: N | 207.0
C[NH2+]c1nnc(F)o1: N | 188.3

**CNc1nnc(F)s1**

CNc1[nH+]nc(F)s1: N | 217.6
CNc1n[nH+]c(F)s1: N | 211.7
C[NH2+]c1nnc(F)s1: N | 196.1

**CNc1nnc(NO)o1**

CNc1n[nH+]c(NO)o1: N | 222.7
CNc1[nH+]nc(NO)o1: N | 222.5
C[NH2+]c1nnc(NO)o1: N | 196.2
CNc1nnc([NH2+]O)o1: N | 192.1

**CNc1nnc(S)[nH]1**

CNc1[nH]c(S)n[nH+]1: N | 230.5
CNc1n[nH+]c(S)[nH]1: N | 228.0
C[NH2+]c1nnc(S)[nH]1: N | 201.2
CNc1nnc([SH2+])[nH]1: S | 180.1